**Computed conformers (isolated molecules, atoms numbered as in the SMILES, hydrogens last, ±0.4 kJ/mol)**

C#CCOS(=O)(=O)c1ccccc1:

conformer,shape,relative energy (kJ/mol)
1,C2-C3-O4-S5 -88°; C3-O4-S5-O6 -167°; O4-S5-C8-C9 -109°,0.0
2,C2-C3-O4-S5 -175°; C3-O4-S5-O6 -171°; O4-S5-C8-C9 74°,2.5
3,C2-C3-O4-S5 -177°; C3-O4-S5-O6 -65°; O4-S5-C8-C9 92°,6.2
4,C2-C3-O4-S5 92°; C3-O4-S5-O6 -38°; O4-S5-C8-C9 -107°,6.8

C#CCc1cccc(S(=O)(=O)OC)c1:

conformer,shape,relative energy (kJ/mol)
1,C2-C3-C4-C5 -26°; C7-C8-S9-O10 -12°; C8-S9-O12-C13 -74°,0.0
2,C2-C3-C4-C5 -98°; C7-C8-S9-O10 -32°; C8-S9-O12-C13 74°,1.4
3,C2-C3-C4-C5 -4°; C7-C8-S9-O10 -163°; C8-S9-O12-C13 -178°,4.2
4,C2-C3-C4-C5 -90°; C7-C8-S9-O10 -26°; C8-S9-O12-C13 -179°,7.0

C=CCOS(=O)(=O)c1ccccc1:

conformer,shape,relative energy (kJ/mol)
1,C1-C2-C3-O4 -124°; C2-C3-O4-S5 -175°; C3-O4-S5-O6 172°; O4-S5-C8-C9 105°,0.0
2,C1-C2-C3-O4 -124°; C2-C3-O4-S5 -178°; C3-O4-S5-O6 40°; O4-S5-C8-C9 104°,0.0
3,C1-C2-C3-O4 -129°; C2-C3-O4-S5 82°; C3-O4-S5-O6 162°; O4-S5-C8-C9 -66°,0.6
4,C1-C2-C3-O4 -122°; C2-C3-O4-S5 -175°; C3-O4-S5-O6 -40°; O4-S5-C8-C9 -107°,0.6

C=Cc1cccc(S(=O)(=O)OC)c1:

conformer,shape,relative energy (kJ/mol)
1,C1-C2-C3-C4 175°; C6-C7-S8-O9 -172°; C7-S8-O11-C12 73°,0.0
2,C1-C2-C3-C4 -179°; C6-C7-S8-O9 -14°; C7-S8-O11-C12 -74°,0.6
3,C1-C2-C3-C4 -9°; C6-C7-S8-O9 -172°; C7-S8-O11-C12 72°,0.8
4,C1-C2-C3-C4 173°; C6-C7-S8-O9 -159°; C7-S8-O11-C12 -180°,4.7
5,C1-C2-C3-C4 -4°; C6-C7-S8-O9 -25°; C7-S8-O11-C12 -180°,5.1

CC(=O)NCOS(=O)(=O)c1ccccc1:

conformer,shape,relative energy (kJ/mol)
1,C1-C2-N4-C5 169°; C2-N4-C5-O6 -76°; N4-C5-O6-S7 -58°; C5-O6-S7-O8 -157°; O6-S7-C10-C11 -140°,0.0
2,C1-C2-N4-C5 -171°; C2-N4-C5-O6 110°; N4-C5-O6-S7 -96°; C5-O6-S7-O8 -36°; O6-S7-C10-C11 -109°,5.8
3,C1-C2-N4-C5 170°; C2-N4-C5-O6 -82°; N4-C5-O6-S7 160°; C5-O6-S7-O8 41°; O6-S7-C10-C11 -69°,8.7

COC(=O)COS(=O)(=O)c1ccccc1:

conformer,shape,relative energy (kJ/mol)
1,C1-O2-C3-O4 3°; O2-C3-C5-O6 23°; C3-C5-O6-S7 92°; C5-O6-S7-O8 40°; O6-S7-C10-C11 -83°,0.0
2,C1-O2-C3-O4 0°; O2-C3-C5-O6 174°; C3-C5-O6-S7 -99°; C5-O6-S7-O8 -173°; O6-S7-C10-C11 77°,0.9
3,C1-O2-C3-O4 1°; O2-C3-C5-O6 171°; C3-C5-O6-S7 -85°; C5-O6-S7-O8 -103°; O6-S7-C10-C11 -69°,1.2
4,C1-O2-C3-O4 5°; O2-C3-C5-O6 32°; C3-C5-O6-S7 74°; C5-O6-S7-O8 -171°; O6-S7-C10-C11 -101°,3.3